Isomers (calculated, isolated molecules, 298.15 K, machine-learned potential, ±1 kJ/mol):

C8H13NO4

isomer                  ΔH relative to the lowest isomer listed (kJ/mol)
CC(=O)C/C=N\OC(=O)CCCO  0
CC(=O)C/C=N/OC(=O)CCCO  0

C12H14O3

isomer                        ΔH relative to the lowest isomer listed (kJ/mol)
C=CO[C@@H](/C=C\Oc1ccccc1)CO  0
C=CO[C@@H](/C=C/Oc1ccccc1)CO  5

C11H22N2O

isomer                                    ΔH relative to the lowest isomer listed (kJ/mol)
N[C@@H]1CCC[C@@H]2[C@@H](CCO)CCN[C@H]21   0
N[C@@H]1CCC[C@@H]2[C@H](CCO)CCN[C@@H]21   11
N[C@@H]1CCC[C@@H]2[C@@H](CCO)CCN[C@@H]21  31
N[C@@H]1CCC[C@H]2[C@@H](CCO)CCN[C@@H]21   36

C8H11NSi

isomer                  ΔH relative to the lowest isomer listed (kJ/mol)
C/C(=C\[SiH3])c1ccncc1  0
C/C(=C/[SiH3])c1ccncc1  1

C6H12BNO4

isomer                         ΔH relative to the lowest isomer listed (kJ/mol)
O/N=C/[C@@H]1CCOC[C@H]1B(O)O   0
O/N=C/[C@@H]1CCOC[C@@H]1B(O)O  1
O/N=C\[C@@H]1CCOC[C@@H]1B(O)O  10
O/N=C\[C@@H]1CCOC[C@H]1B(O)O   11

C11H14N2

isomer                           ΔH relative to the lowest isomer listed (kJ/mol)
c1cnc2c(c1)[C@@H]1CCN[C@@H]1CC2  0
c1cnc2c(c1)[C@@H]1CCN[C@H]1CC2   14